Tautomers, computed (gas phase, 298.15 K, ±1 to 2 kJ/mol):

| tautomer A | tautomer B | ΔH (A to B) (kJ/mol) | ΔG (A to B) (kJ/mol) |
| --- | --- | --- | --- |
| CC(CCO)N=O | CC(CCO)=NO | -81 | -81 |
| CC(CCl)N=O | CC(CCl)=NO | -74 | -74 |
| CC(CN)N=O | CC(CN)=NO | -72 | -71 |
| CC(CO)N=O | CC(CO)=NO | -75 | -76 |
| CC(CP(C)C)N=O | CC(CP(C)C)=NO | -80 | -77 |
| CC(Cc1ccccc1)N=O | CC(Cc1ccccc1)=NO | -75 | -75 |
| CC(Cl)N=O | CC(Cl)=NO | -78 | -76 |
| CC(F)N=O | CC(F)=NO | -76 | -76 |
| CC(N)N=O | CC(N)=NO | -101 | -100 |
| CC(=N)NO | CC(N)=NO | -43 | -42 |
| C=C(S)NO | CC(S)=NO | -76 | -77 |
| CC(S)N=O | CC(S)=NO | -87 | -85 |
| CC(=S)NO | CC(S)=NO | -5 | -5 |
| CCC(N=O)c1ccc(C#N)cc1 | CCC(=NO)c1ccc(C#N)cc1 | -77 | -74 |
| CCC(C)N=O | CCC(C)=NO | -72 | -72 |